Computed reaction enthalpies from bond strengths (gas phase, 298.15 K, bond dissociation enthalpies in kcal/mol, ±0.5 kcal/mol)

CN(C)CC(O)CC=O + water, O -> CN(C)CC(O)CC(=O)O + hydrogen, [H][H]
Broken: C-H in CN(C)CC(O)CC=O 89.4, O-H in water, O 118.6
Formed: C-O in CN(C)CC(O)CC(=O)O 109.8, H-H in hydrogen, [H][H] 104.1
ΔH = 208.0 - 213.9 = -5.9 kcal/mol